Reaction enthalpies from bond strengths (calculated, gas phase, 298.15 K, bond dissociation enthalpies in kcal/mol, ±0.5 kcal/mol)

O=[N+]([O-])Nc1cccc(CS)c1 + [H][H] → N[N+](=O)[O-] + SCc1ccccc1
Broken: N-C in O=[N+]([O-])Nc1cccc(CS)c1 102.6, H-H in [H][H] 104.1
Formed: N-H in N[N+](=O)[O-] 106.0, C-H in SCc1ccccc1 112.7
ΔH = 206.7 - 218.7 = -12.0 kcal/mol